Heats of reaction (calculated, gas phase, 298.15 K, ±0.02 eV):

| reaction | type | heat of reaction (eV) |
| --- | --- | --- |
| c1cc(C2CO2)no1 + O[N+](=O)[O-] (nitric acid) ⇌ O=[N+]([O-])c1cc(C2CO2)no1 + O (water) | nitration of the aromatic ring with nitric acid | -0.886 |
| c1cc(C2CO2)no1 + ClCl (chlorine) ⇌ ClC1OC1c1ccon1 + Cl (hydrogen chloride) | chlorination of a saturated carbon | -1.279 |
| c1cc(C2CO2)no1 + O (water) ⇌ OCC(O)c1ccon1 | opening of the epoxide with water | -1.044 |
| c1cc(C2CO2)no1 + ClCl (chlorine) ⇌ ClC1(c2ccon2)CO1 + Cl (hydrogen chloride) | chlorination of a saturated carbon | -1.228 |
| CC(N)S(C)=O + ClCl (chlorine) ⇌ CS(=O)C(C)(N)Cl + Cl (hydrogen chloride) | chlorination of a saturated carbon | -1.373 |
| CC(N)S(C)=O + C (methane) ⇌ CC (ethane) + CS(=O)CN | exchange of groups with methane | 0.274 |
| CC(N)S(C)=O + ClCl (chlorine) ⇌ CC(N)S(=O)CCl + Cl (hydrogen chloride) | chlorination of a saturated carbon | -1.106 |
| C=COC(N)C=C + Br (hydrogen bromide) ⇌ C=CC(N)OCCBr | addition of hydrogen bromide to the C=C bond | -0.534 |
| C=COC(N)C=C + Cl (hydrogen chloride) ⇌ C=CC(N)OC(C)Cl | addition of hydrogen chloride to the C=C bond | -0.780 |
| C=COC(N)C=C + O (water) ⇌ C=CC(N)OCCO | addition of water to the C=C bond | -0.235 |
| C=COC(N)C=C + Cl (hydrogen chloride) ⇌ C=COC(N)C(C)Cl | addition of hydrogen chloride to the C=C bond | -0.726 |
| CP(C)CCCCCO ⇌ CP(C)CCCCC=O + [H][H] (hydrogen) | loss of hydrogen from the alcohol | 0.695 |
| CP(C)CCCCCO ⇌ C=CCCCP(C)C + O (water) | loss of water | 0.344 |
| CP(C)CCCCCO + C (methane) ⇌ CCCO (1-propanol) + CCCP(C)C | exchange of groups with methane | 0.113 |
| CP(C)CCCCCO + ClCl (chlorine) ⇌ CP(C)C(Cl)CCCCO + Cl (hydrogen chloride) | chlorination of a saturated carbon | -1.297 |
| CCC1COC(=O)C1 + ClCl (chlorine) ⇌ CC(Cl)C1COC(=O)C1 + Cl (hydrogen chloride) | chlorination of a saturated carbon | -1.352 |
| CCC1COC(=O)C1 + C (methane) ⇌ CC (ethane) + CC1COC(=O)C1 | exchange of groups with methane | 0.118 |
| CCC1COC(=O)C1 + ClCl (chlorine) ⇌ CCC1COC(=O)C1Cl + Cl (hydrogen chloride) | chlorination of a saturated carbon | -1.134 |
| BrC1COO1 + ClCl (chlorine) ⇌ ClC1(Br)COO1 + Cl (hydrogen chloride) | chlorination of a saturated carbon | -1.170 |
| BrC1COO1 ⇌ c1coo1 + Br (hydrogen bromide) | loss of hydrogen bromide | 0.782 |
| BrC1COO1 + Cl (hydrogen chloride) ⇌ ClC1COO1 + Br (hydrogen bromide) | exchange of bromine for chlorine | 0.046 |
| BrC1COO1 + N (ammonia) ⇌ NC1COO1 + Br (hydrogen bromide) | exchange of bromine for amino | -0.238 |